# Computed electron affinities of radicals (gas phase, 298.15 K, ±2 kJ/mol)

radical: anion; electron affinity (kJ/mol)
COC=CC=C[NH]: COC=CC=C[NH-]; 108.3
CC(=O)OC=CC=C[NH]: CC(=O)OC=CC=C[NH-]; 154.4
CC(=O)NC=CC=C[NH]: CC(=O)NC=CC=C[NH-]; 156.0
COCC=CC=C[NH]: COCC=CC=C[NH-]; 160.4
[CH2]C(=O)C=CC=CN: [CH2-]C(=O)C=CC=CN; 187.0
[CH2]C(=O)NC=CC=CN: [CH2-]C(=O)NC=CC=CN; 188.2
[CH2]C(=O)NC=CC=CC: [CH2-]C(=O)NC=CC=CC; 193.2
CC(=O)[N]C=CC=CN: CC(=O)[N-]C=CC=CN; 199.2
CP(C)C=CC=C[O]: CP(C)C=CC=C[O-]; 213.1
[CH2]C(=O)OC=CC=CN: [CH2-]C(=O)OC=CC=CN; 219.3
CC=CC=C[N]C(C)=O: CC=CC=C[N-]C(C)=O; 219.7
CC(=O)C=CC=C[NH]: CC(=O)C=CC=C[NH-]; 222.6
CP(C)C=CC=C[S]: CP(C)C=CC=C[S-]; 235.9
CSC=CC=CC([O])=O: CSC=CC=CC(=O)[O-]; 341.3